Electron affinities of radicals (calculated, isolated molecules, 298.15 K, ±2 kJ/mol)

radical: anion, electron affinity (kJ/mol)
[NH]C(=O)CC=NC[N+](=O)[O-]: [NH-]C(=O)CC=NC[N+](=O)[O-], 332
NC(=O)[CH]C=NC[N+](=O)[O-]: NC(=O)[CH-]C=NC[N+](=O)[O-], 290
C=C(C)C(C[O])CCO: C=C(C)C(C[O-])CCO, 274
C=C(C)C(CO)CC[O]: C=C(C)C(CO)CC[O-], 271
C=Cc1ccc([S])c(C)c1: C=Cc1ccc([S-])c(C)c1, 240
CO[C]1CC1=O: CO[C-]1CC1=O, 153
O=C(OCCl)[C](O)Br: O=C(OCCl)[C-](O)Br, 191